# Enthalpies of isomers of C14H27NO4S2 (calculated, isolated molecules, 298.15 K, from a machine-learned potential, ±0.3 kcal/mol)

isomer	relative enthalpy (kcal/mol)
CN(C)[C@H]1C[C@H]2[C@@H](S(C)(=O)=O)C[C@H](O)CC[C@@]2(CCO)S1	0.0
CN(C)[C@H]1C[C@H]2[C@H](S(C)(=O)=O)C[C@@H](O)CC[C@]2(CCO)S1	1.0
CN(C)[C@H]1C[C@H]2[C@H](S(C)(=O)=O)C[C@H](O)CC[C@@]2(CCO)S1	3.0
CN(C)[C@H]1C[C@H]2[C@@H](S(C)(=O)=O)C[C@@H](O)CC[C@]2(CCO)S1	6.9